Distorted molecules, computed positions (Å) and forces (meV/Å, ±9). Atoms in the order of the SMILES, hydrogens last

CO[C@H]1CC[C@@H](CO)C1

Energy above the relaxed shape: 1794 meV

C1: at (1.524, 2.013, 0.942); force (-1078, 177, 210)
O2: at (1.276, 0.856, 0.199); force (-715, -1189, 629)
C3: at (0.640, -0.177, 1.018); force (-2440, 706, -1713)
C4: at (-0.871, 0.180, 1.425); force (1562, -2763, -2767)
C5: at (-1.594, -0.006, 0.061); force (2407, -2897, 892)
C6: at (-0.801, -1.158, -0.720); force (-760, -134, -313)
C7: at (-0.458, -0.805, -2.237); force (310, -537, 2900)
O8: at (0.220, 0.451, -2.292); force (-8317, -3004, -12058)
C9: at (0.420, -1.402, 0.117); force (3142, 226, 216)
H10: at (0.574, 2.499, 1.261); force (702, -78, -249)
H11: at (2.125, 2.655, 0.350); force (185, 776, -776)
H12: at (2.121, 1.803, 1.799); force (332, -366, 1001)
H13: at (1.228, -0.337, 1.863); force (1184, -385, 1408)
H14: at (-0.947, 1.131, 1.779); force (-419, 2488, 1248)
H15: at (-1.177, -0.573, 2.137); force (-141, -11, 352)
H16: at (-1.459, 0.821, -0.502); force (170, 2892, -1683)
H17: at (-2.592, -0.275, 0.086); force (-2030, -266, 415)
H18: at (-1.401, -2.099, -0.705); force (234, 686, -293)
H19: at (0.145, -1.664, -2.607); force (-171, 740, -68)
H20: at (-1.436, -0.835, -2.699); force (138, 765, -776)
H21: at (0.671, 0.592, -1.634); force (7370, 1983, 11077)
H22: at (0.392, -2.299, 0.740); force (-384, 123, 18)
H23: at (1.396, -1.524, -0.463); force (-1281, 68, 328)

Bond to hydrogen, length, relaxed length, force on H away from its neighbour:
C1–H10 1.114 1.092 -704
C1–H11 1.060 1.085 1008
C1–H12 1.065 1.093 1063
C3–H13 1.042 1.095 1869
C4–H14 1.018 1.089 2791
C4–H15 1.081 1.092 280
C5–H16 1.010 1.089 3330
C5–H17 1.034 1.089 2039
C6–H18 1.116 1.093 -708
C7–H19 1.113 1.095 -641
C7–H20 1.082 1.093 185
O8–H21 0.810 0.965 13446
C9–H22 1.092 1.090 -81
C9–H23 1.142 1.089 -1269

OB(O)CCBr

Energy above the relaxed shape: 897 meV

O1: at (0.003, 1.678, 1.195); force (-1380, -810, -790)
B2: at (-0.764, 0.832, 0.444); force (-2205, 64, -1871)
O3: at (-2.130, 1.110, 0.191); force (4250, 3518, 3966)
C4: at (-0.271, -0.529, -0.292); force (-1769, 1729, 2011)
C5: at (1.086, -0.646, -0.649); force (5260, -241, -391)
Br6: at (2.296, -0.580, 0.987); force (-227, -133, -327)
H7: at (0.838, 1.218, 1.210); force (981, 164, 483)
H8: at (-2.647, 0.601, -0.317); force (-2178, -2988, -2713)
H9: at (-0.786, -0.757, -1.177); force (-1368, 40, -1205)
H10: at (-0.619, -1.218, 0.453); force (199, -1121, 266)
H11: at (1.581, 0.145, -1.242); force (-908, 45, 313)
H12: at (1.479, -1.546, -1.128); force (-657, -269, 259)

Bond to hydrogen, length, relaxed length, force on H away from its neighbour:
O1–H7 0.953 0.961 788
O3–H8 0.886 0.955 4545
C4–H9 1.049 1.096 1680
C4–H10 1.073 1.094 840
C5–H11 1.106 1.086 -542
C5–H12 1.093 1.083 -128